Calculated conformers (gas phase, atoms numbered as in the SMILES, hydrogens last, ±0.1 kcal/mol)

NC(=O)c1coc(CO)n1

conformer: shape | energy above the lowest (kcal/mol)
1: H11-N1-C2-O3 2°; N1-C2-C4-C5 -180°; O6-C7-C8-O9 -178°; C7-C8-O9-H16 -7°; hydrogen bond O9-H···N10 2.18 Å | 0.00
2: H11-N1-C2-O3 -1°; N1-C2-C4-C5 180°; O6-C7-C8-O9 55°; C7-C8-O9-H16 -64° | 0.77
3: H11-N1-C2-O3 180°; N1-C2-C4-C5 -179°; O6-C7-C8-O9 65°; C7-C8-O9-H16 -172° | 1.92
4: H11-N1-C2-O3 -156°; N1-C2-C4-C5 26°; O6-C7-C8-O9 -174°; C7-C8-O9-H16 -12°; hydrogen bond O9-H···N10 2.17 Å | 5.83
5: H11-N1-C2-O3 155°; N1-C2-C4-C5 -26°; O6-C7-C8-O9 55°; C7-C8-O9-H16 -66° | 7.39

NC(=O)c1coc(Cl)n1

1: H10-N1-C2-O3 -179°; N1-C2-C4-C5 180° | 0.00
2: H10-N1-C2-O3 9°; N1-C2-C4-C5 -26° | 6.75